# Computed geometry of N#CN1CC[C@@H](F)C1, C5H7FN2 (gas phase, Å, at the energy minimum)

15
C5H7FN2
N 2.4762 -1.2267 2.0852
C 1.5662 -0.7787 1.5161
N 0.5073 -0.2574 0.8983
C 0.6373 1.0374 0.2123
C -0.6947 1.1303 -0.5157
C -0.9266 -0.2990 -0.9667
F -0.1296 -0.5403 -2.0826
C -0.4220 -1.1507 0.1850
H 0.7909 1.8297 0.9397
H 1.4702 1.0279 -0.4932
H -0.6807 1.8169 -1.3572
H -1.4847 1.4228 0.1758
H -1.9525 -0.5232 -1.2482
H 0.0785 -2.0402 -0.1937
H -1.2359 -1.4488 0.8449

Rotational constants (GHz): 4.321, 1.433, 1.284